Isomers of C8H9N3 (computed, isolated molecules, 298.15 K, machine-learned potential, ±0.02 eV):

| isomer | ΔH relative to the lowest isomer listed (eV) |
| --- | --- |
| CN(C)c1ccncc1C#N | 0.294 |
| CN(C)c1cnccc1C#N | 0.441 |
| CN(C)c1cccc(C#N)n1 | 0.087 |
| CN(C)c1ccc(C#N)cn1 | 0.000 |
| CN(C)c1cc(C#N)ccn1 | 0.082 |
| CN(C)c1ccc(C#N)nc1 | 0.365 |